## Conformers (calculated, isolated molecules, atoms numbered as in the SMILES, hydrogens last, from a machine-learned potential, ±0.004 eV)

### NC(=C=O)CCCl

conformer: shape | relative energy (eV)
1: H8-N1-C2-C3 59°; N1-C2-C5-C6 58°; C2-C5-C6-Cl7 65° | 0.000
2: H8-N1-C2-C3 70°; N1-C2-C5-C6 -66°; C2-C5-C6-Cl7 175° | 0.023
3: H8-N1-C2-C3 94°; N1-C2-C5-C6 88°; C2-C5-C6-Cl7 -59° | 0.076

13
NC(=C=O)CCCl conformer 1, 0.000 eV
N 0.098 1.573 0.711
C -0.041 0.149 0.822
C 0.499 -0.490 1.843
O 0.971 -1.032 2.760
C -0.724 -0.596 -0.285
C -0.044 -0.385 -1.625
Cl 1.606 -1.071 -1.631
H 1.062 1.871 0.668
H -0.371 2.075 1.449
H -1.751 -0.232 -0.384
H -0.771 -1.661 -0.058
H 0.055 0.674 -1.843
H -0.589 -0.874 -2.427

13
NC(=C=O)CCCl conformer 2, 0.023 eV
N 1.651 -0.018 -0.661
C 0.584 -0.617 0.091
C 0.858 -1.460 1.070
O 1.118 -2.196 1.936
C -0.834 -0.262 -0.254
C -1.103 1.201 0.044
Cl -2.744 1.664 -0.491
H 2.129 -0.677 -1.258
H 2.328 0.455 -0.083
H -1.003 -0.446 -1.317
H -1.534 -0.886 0.302
H -1.047 1.403 1.110
H -0.402 1.838 -0.487

13
NC(=C=O)CCCl conformer 3, 0.076 eV
N -0.553 -0.061 -1.772
C -0.005 0.584 -0.616
C 0.955 1.482 -0.743
O 1.752 2.327 -0.874
C -0.543 0.239 0.744
C 0.144 -0.938 1.414
Cl 0.026 -2.431 0.435
H -0.103 -0.944 -1.969
H -0.520 0.525 -2.592
H -0.439 1.092 1.420
H -1.608 0.034 0.630
H -0.310 -1.164 2.375
H 1.205 -0.746 1.548

### NC(=O)c1cc(CO)cc(Cl)n1

1: H13-N1-C2-O3 0°; N1-C2-C4-C5 180°; C5-C6-C7-O8 179°; C6-C7-O8-H18 -180° | 0.000
2: H13-N1-C2-O3 -179°; N1-C2-C4-C5 179°; C5-C6-C7-O8 162°; C6-C7-O8-H18 -71° | 0.003
3: H13-N1-C2-O3 -1°; N1-C2-C4-C5 178°; C5-C6-C7-O8 20°; C6-C7-O8-H18 65° | 0.029
4: H13-N1-C2-O3 -180°; N1-C2-C4-C5 179°; C5-C6-C7-O8 -86°; C6-C7-O8-H18 176° | 0.084

19
NC(=O)c1cc(CO)cc(Cl)n1 conformer 1, 0.000 eV
N -2.201 2.795 0.650
C -0.902 2.440 0.598
O 0.031 3.191 0.817
C -0.673 0.996 0.238
C 0.622 0.523 0.149
C 0.823 -0.815 -0.187
C 2.218 -1.357 -0.293
O 2.163 -2.729 -0.624
C -0.287 -1.612 -0.416
C -1.544 -1.022 -0.296
Cl -2.945 -2.000 -0.577
N -1.758 0.237 0.018
H -2.435 3.741 0.884
H -2.907 2.109 0.454
H 1.438 1.205 0.343
H 2.728 -1.200 0.661
H 2.756 -0.788 -1.057
H 3.059 -3.062 -0.683
H -0.184 -2.652 -0.678

19
NC(=O)c1cc(CO)cc(Cl)n1 conformer 2, 0.003 eV
N 1.067 -0.807 3.322
C 0.562 -1.356 2.200
O 0.280 -2.533 2.070
C 0.365 -0.378 1.072
C -0.135 -0.833 -0.135
C -0.316 0.082 -1.171
C -0.831 -0.374 -2.513
O -1.345 0.673 -3.307
C 0.012 1.410 -0.941
C 0.503 1.750 0.316
Cl 0.913 3.403 0.627
N 0.685 0.903 1.307
H 1.258 0.178 3.345
H 1.217 -1.392 4.122
H -0.377 -1.882 -0.235
H -0.005 -0.802 -3.081
H -1.569 -1.166 -2.365
H -2.174 0.966 -2.925
H -0.109 2.157 -1.710

19
NC(=O)c1cc(CO)cc(Cl)n1 conformer 3, 0.029 eV
N 1.266 3.030 1.220
C 1.108 2.270 0.118
O 1.510 2.566 -0.992
C 0.372 0.978 0.362
C 0.120 0.134 -0.709
C -0.549 -1.062 -0.466
C -0.874 -2.028 -1.579
O -0.084 -1.851 -2.732
C -0.933 -1.349 0.838
C -0.636 -0.420 1.828
Cl -1.108 -0.760 3.459
N -0.001 0.716 1.622
H 1.764 3.896 1.142
H 0.925 2.697 2.103
H 0.446 0.418 -1.697
H -0.806 -3.050 -1.198
H -1.903 -1.868 -1.898
H 0.828 -2.052 -2.513
H -1.445 -2.266 1.092

19
NC(=O)c1cc(CO)cc(Cl)n1 conformer 4, 0.084 eV
N 3.136 1.094 1.313
C 1.921 1.512 0.907
O 1.533 2.665 0.957
C 1.042 0.416 0.366
C -0.238 0.726 -0.061
C -1.038 -0.296 -0.566
C -2.446 -0.024 -1.008
O -3.271 -0.116 0.145
C -0.515 -1.579 -0.615
C 0.785 -1.773 -0.156
Cl 1.459 -3.367 -0.211
N 1.558 -0.821 0.322
H 3.378 0.123 1.230
H 3.781 1.767 1.680
H -0.583 1.747 0.008
H -2.502 0.974 -1.450
H -2.745 -0.757 -1.762
H -4.167 0.120 -0.106
H -1.089 -2.412 -0.993

### C=CO[C@@H](/C=C/C(=O)OC)S(C)(=O)=O

1: C1-C2-O3-C4 -179°; C2-O3-C4-C5 155°; O3-C4-C5-C6 -2°; C5-C6-C7-O8 179°; C6-C7-O9-C10 179° | 0.000
2: C1-C2-O3-C4 16°; C2-O3-C4-C5 143°; O3-C4-C5-C6 -2°; C5-C6-C7-O8 -1°; C6-C7-O9-C10 180° | 0.010
3: C1-C2-O3-C4 -3°; C2-O3-C4-C5 78°; O3-C4-C5-C6 -162°; C5-C6-C7-O8 4°; C6-C7-O9-C10 -180° | 0.050
4: C1-C2-O3-C4 -1°; C2-O3-C4-C5 76°; O3-C4-C5-C6 -157°; C5-C6-C7-O8 -1°; C6-C7-O9-C10 -179° | 0.063